## Computed conformers (isolated molecules, atoms numbered as in the SMILES, hydrogens last, ±0.1 kcal/mol)

### CS(=O)(=O)[C@@H]1C[C@@](Br)(NO)[C@H]1[C@H](N)CN

| conformer | shape | ΔE (kcal/mol) |
| --- | --- | --- |
| 1 | C1-S2-C5-C6 -71°; C6-C7-N9-O10 170°; C7-N9-O10-H23 -89°; C7-C11-C12-N13 53°; C11-C12-N13-H26 70°; hydrogen bond O10-H···N13 1.81 Å | 0.00 |
| 2 | C1-S2-C5-C6 -62°; C6-C7-N9-O10 -73°; C7-N9-O10-H23 129°; C7-C11-C12-N13 -53°; C11-C12-N13-H26 -66° | 2.50 |
| 3 | C1-S2-C5-C6 -62°; C6-C7-N9-O10 -73°; C7-N9-O10-H23 130°; C7-C11-C12-N13 -46°; C11-C12-N13-H26 -168°; hydrogen bond N9-H···N13 2.24 Å | 2.80 |
| 4 | C1-S2-C5-C6 51°; C6-C7-N9-O10 -174°; C7-N9-O10-H23 -69°; C7-C11-C12-N13 -67°; C11-C12-N13-H26 -177°; hydrogen bond O10-H···N13 1.81 Å; hydrogen bond N15-H···O4 2.10 Å | 3.23 |
| 5 | C1-S2-C5-C6 -73°; C6-C7-N9-O10 30°; C7-N9-O10-H23 100°; C7-C11-C12-N13 -150°; C11-C12-N13-H26 -59°; hydrogen bond O10-H···N15 1.74 Å | 4.90 |

### CS(=O)(=O)[C@@H]1C[C@](Br)(NO)[C@H]1[C@@H](N)CN

| conformer | shape | ΔE (kcal/mol) |
| --- | --- | --- |
| 1 | C1-S2-C5-C6 -161°; C6-C7-N9-O10 65°; C7-N9-O10-H23 -122°; C7-C11-C12-N13 172°; C11-C12-N13-H26 66° | 0.00 |
| 2 | C1-S2-C5-C6 176°; C6-C7-N9-O10 55°; C7-N9-O10-H23 110°; C7-C11-C12-N13 157°; C11-C12-N13-H26 71°; hydrogen bond N9-H···O4 2.19 Å | 0.18 |
| 3 | C1-S2-C5-C6 78°; C6-C7-N9-O10 -177°; C7-N9-O10-H23 123°; C7-C11-C12-N13 179°; C11-C12-N13-H26 169°; hydrogen bond N13-H···O3 2.30 Å | 0.44 |
| 4 | C1-S2-C5-C6 56°; C6-C7-N9-O10 -169°; C7-N9-O10-H23 -54°; C7-C11-C12-N13 65°; C11-C12-N13-H26 166°; hydrogen bond N15-H···O4 2.11 Å | 0.62 |
| 5 | C1-S2-C5-C6 171°; C6-C7-N9-O10 55°; C7-N9-O10-H23 110°; C7-C11-C12-N13 59°; C11-C12-N13-H26 62°; hydrogen bond N9-H···O3 2.06 Å | 1.06 |

### CS(=O)(=O)[C@@H]1C[C@@H]2CC[C@@H](OC(=O)c3ccccn3)[C@H]2[C@H](Br)C1

| conformer | shape | ΔE (kcal/mol) |
| --- | --- | --- |
| 1 | C1-S2-C5-C6 -175°; C9-C10-O11-C12 -82°; C10-O11-C12-O13 3°; O11-C12-C14-C15 -179°; S2 on C5 equatorial; C8 on C7 equatorial; C10 on C20 equatorial; Br22 on C21 equatorial | 0.00 |
| 2 | C1-S2-C5-C6 65°; C9-C10-O11-C12 -81°; C10-O11-C12-O13 2°; O11-C12-C14-C15 -178°; S2 on C5 equatorial; C8 on C7 equatorial; C10 on C20 equatorial; Br22 on C21 equatorial | 0.43 |
| 3 | C1-S2-C5-C6 -175°; C9-C10-O11-C12 -82°; C10-O11-C12-O13 2°; O11-C12-C14-C15 -7°; S2 on C5 equatorial; C8 on C7 equatorial; C10 on C20 equatorial; Br22 on C21 equatorial | 2.85 |